Vibrations of CC(=O)NC1CCN(Br)CC1, C7H13BrN2O (computed, gas phase, harmonic)

Vibrational wavenumbers, cm⁻¹: 42, 52, 62, 79, 157, 202, 223, 254, 272, 361, 377, 408, 416, 454, 488, 535, 618, 659, 703, 822, 845, 905, 939, 966, 998, 1010, 1032, 1047, 1059, 1126, 1138, 1161, 1180, 1204, 1258, 1272, 1297, 1301, 1334, 1353, 1367, 1395, 1400, 1403, 1417, 1478, 1479, 1493, 1496, 1502, 1516, 1546, 1746, 2978, 2980, 3030, 3041, 3055, 3064, 3093, 3106, 3112, 3114, 3133, 3157, 3639
Zero-point energy: 5.539 eV
Entropy at 298.15 K (vibrations below 60 cm^-1 counted as 60): 459.3 J/(mol K)
Rotational constants (GHz): 3.049, 0.272, 0.261